**Deprotonation enthalpies, computed (gas phase, 298.15 K, from a machine-learned potential, ±0.02 eV)**

N#CC1CCN(Cc2ccccc2)C(=O)C1:

{"ion_formed": "N#CC1[CH-]C(=O)N(Cc2ccccc2)CC1", "atom": "C", "deprotonation_enthalpy_ev": 15.590}
{"ion_formed": "N#C[C-]1CCN(Cc2ccccc2)C(=O)C1", "atom": "C", "deprotonation_enthalpy_ev": 15.780}

N#CC1CCN(Cl)C(=O)C1:

{"ion_formed": "N#CC1[CH-]C(=O)N(Cl)CC1", "atom": "C", "deprotonation_enthalpy_ev": 15.313}
{"ion_formed": "N#C[C-]1CCN(Cl)C(=O)C1", "atom": "C", "deprotonation_enthalpy_ev": 15.557}

N#CC1CCN(F)C(=O)C1:

{"ion_formed": "N#CC1[CH-]C(=O)N(F)CC1", "atom": "C", "deprotonation_enthalpy_ev": 15.261}
{"ion_formed": "N#C[C-]1CCN(F)C(=O)C1", "atom": "C", "deprotonation_enthalpy_ev": 15.501}

N#CC1CCN([N+](=O)[O-])C(=O)C1:

{"ion_formed": "N#CC1[CH-]C(=O)N([N+](=O)[O-])CC1", "atom": "C", "deprotonation_enthalpy_ev": 14.868}
{"ion_formed": "N#C[C-]1CCN([N+](=O)[O-])C(=O)C1", "atom": "C", "deprotonation_enthalpy_ev": 15.323}

N#CC1CCNC(=O)C1:

{"ion_formed": "N#CC1CC[N-]C(=O)C1", "atom": "N", "deprotonation_enthalpy_ev": 15.355}
{"ion_formed": "N#CC1[CH-]C(=O)NCC1", "atom": "C", "deprotonation_enthalpy_ev": 15.698}
{"ion_formed": "N#C[C-]1CCNC(=O)C1", "atom": "C", "deprotonation_enthalpy_ev": 15.804}

N#CN1CCC(C(N)=O)CC1=O:

{"ion_formed": "N#CN1CCC(C([NH-])=O)CC1=O", "atom": "N", "deprotonation_enthalpy_ev": 14.823}
{"ion_formed": "N#CN1CCC(C(N)=O)[CH-]C1=O", "atom": "C", "deprotonation_enthalpy_ev": 14.901}
{"ion_formed": "N#CN1CC[C-](C(N)=O)CC1=O", "atom": "C", "deprotonation_enthalpy_ev": 15.404}